# Enthalpies of homolysis, computed (gas phase, 298.15 K, ±2 kJ/mol)

## C=CCOc1cc(CNN)c(C)cc1NCc1ccccc1

{"bond": "C-C", "radicals_formed": "vinyl radical ([CH]=C) + [CH2]Oc1cc(CNN)c(C)cc1NCc1ccccc1", "enthalpy_of_homolysis_kj_per_mol": 409.4}
{"bond": "C-O", "radicals_formed": "allyl radical ([CH2]C=C) + Cc1cc(NCc2ccccc2)c([O])cc1CNN", "enthalpy_of_homolysis_kj_per_mol": 162.6}
{"bond": "C-O", "radicals_formed": "C=CC[O] + Cc1cc(NCc2ccccc2)[c]cc1CNN", "enthalpy_of_homolysis_kj_per_mol": 429.3}
{"bond": "C-C", "radicals_formed": "C=CCOc1c[c]c(C)cc1NCc1ccccc1 + [CH2]NN", "enthalpy_of_homolysis_kj_per_mol": 402.7}
{"bond": "C-N", "radicals_formed": "[CH2]c1cc(OCC=C)c(NCc2ccccc2)cc1C + [NH]N", "enthalpy_of_homolysis_kj_per_mol": 221.9}
{"bond": "N-N", "radicals_formed": "C=CCOc1cc(C[NH])c(C)cc1NCc1ccccc1 + amino radical ([NH2])", "enthalpy_of_homolysis_kj_per_mol": 272.4}
{"bond": "C-C", "radicals_formed": "C=CCOc1cc(CNN)[c]cc1NCc1ccccc1 + methyl radical ([CH3])", "enthalpy_of_homolysis_kj_per_mol": 435.9}
{"bond": "C-N", "radicals_formed": "C=CCOc1[c]cc(C)c(CNN)c1 + [NH]Cc1ccccc1", "enthalpy_of_homolysis_kj_per_mol": 428.0}
{"bond": "C-N", "radicals_formed": "C=CCOc1cc(CNN)c(C)cc1[NH] + benzyl radical ([CH2]c1ccccc1)", "enthalpy_of_homolysis_kj_per_mol": 248.7}
{"bond": "C-C", "radicals_formed": "[CH2]Nc1cc(C)c(CNN)cc1OCC=C + phenyl radical ([c]1ccccc1)", "enthalpy_of_homolysis_kj_per_mol": 391.9}
{"bond": "C-H", "radicals_formed": "[CH]=CCOc1cc(CNN)c(C)cc1NCc1ccccc1 + hydrogen atom ([H])", "enthalpy_of_homolysis_kj_per_mol": 468.8}
{"bond": "C-H", "radicals_formed": "C=[C]COc1cc(CNN)c(C)cc1NCc1ccccc1 + hydrogen atom ([H])", "enthalpy_of_homolysis_kj_per_mol": 455.2}
{"bond": "C-H", "radicals_formed": "C=C[CH]Oc1cc(CNN)c(C)cc1NCc1ccccc1 + hydrogen atom ([H])", "enthalpy_of_homolysis_kj_per_mol": 339.8}
{"bond": "C-H", "radicals_formed": "C=CCOc1[c]c(CNN)c(C)cc1NCc1ccccc1 + hydrogen atom ([H])", "enthalpy_of_homolysis_kj_per_mol": 468.6}
{"bond": "C-H", "radicals_formed": "C=CCOc1cc([CH]NN)c(C)cc1NCc1ccccc1 + hydrogen atom ([H])", "enthalpy_of_homolysis_kj_per_mol": 344.4}
{"bond": "N-H", "radicals_formed": "C=CCOc1cc(C[N]N)c(C)cc1NCc1ccccc1 + hydrogen atom ([H])", "enthalpy_of_homolysis_kj_per_mol": 334.9}
{"bond": "N-H", "radicals_formed": "C=CCOc1cc(CN[NH])c(C)cc1NCc1ccccc1 + hydrogen atom ([H])", "enthalpy_of_homolysis_kj_per_mol": 339.4}
{"bond": "C-H", "radicals_formed": "[CH2]c1cc(NCc2ccccc2)c(OCC=C)cc1CNN + hydrogen atom ([H])", "enthalpy_of_homolysis_kj_per_mol": 374.6}
{"bond": "C-H", "radicals_formed": "C=CCOc1cc(CNN)c(C)[c]c1NCc1ccccc1 + hydrogen atom ([H])", "enthalpy_of_homolysis_kj_per_mol": 471.6}
{"bond": "N-H", "radicals_formed": "C=CCOc1cc(CNN)c(C)cc1[N]Cc1ccccc1 + hydrogen atom ([H])", "enthalpy_of_homolysis_kj_per_mol": 377.2}
{"bond": "C-H", "radicals_formed": "C=CCOc1cc(CNN)c(C)cc1N[CH]c1ccccc1 + hydrogen atom ([H])", "enthalpy_of_homolysis_kj_per_mol": 348.9}
{"bond": "C-H", "radicals_formed": "C=CCOc1cc(CNN)c(C)cc1NCc1[c]cccc1 + hydrogen atom ([H])", "enthalpy_of_homolysis_kj_per_mol": 469.9}
{"bond": "C-H", "radicals_formed": "C=CCOc1cc(CNN)c(C)cc1NCc1c[c]ccc1 + hydrogen atom ([H])", "enthalpy_of_homolysis_kj_per_mol": 469.8}
{"bond": "C-H", "radicals_formed": "C=CCOc1cc(CNN)c(C)cc1NCc1cc[c]cc1 + hydrogen atom ([H])", "enthalpy_of_homolysis_kj_per_mol": 471.9}

## CC(=O)OCOC(=O)C(N)F

{"bond": "C-C", "radicals_formed": "methyl radical ([CH3]) + NC(F)C(=O)OCO[C]=O", "enthalpy_of_homolysis_kj_per_mol": 398.6}
{"bond": "C-O", "radicals_formed": "acetyl radical (C[C]=O) + NC(F)C(=O)OC[O]", "enthalpy_of_homolysis_kj_per_mol": 403.6}
{"bond": "C-O", "radicals_formed": "CC([O])=O + [CH2]OC(=O)C(N)F", "enthalpy_of_homolysis_kj_per_mol": 375.2}
{"bond": "C-O", "radicals_formed": "[CH2]OC(C)=O + NC(F)C([O])=O", "enthalpy_of_homolysis_kj_per_mol": 385.9}
{"bond": "C-O", "radicals_formed": "CC(=O)OC[O] + NC(F)[C]=O", "enthalpy_of_homolysis_kj_per_mol": 403.8}
{"bond": "C-C", "radicals_formed": "CC(=O)OCO[C]=O + N[CH]F", "enthalpy_of_homolysis_kj_per_mol": 374.9}
{"bond": "C-N", "radicals_formed": "CC(=O)OCOC(=O)[CH]F + amino radical ([NH2])", "enthalpy_of_homolysis_kj_per_mol": 373.6}
{"bond": "C-F", "radicals_formed": "CC(=O)OCOC(=O)[CH]N + fluorine atom ([F])", "enthalpy_of_homolysis_kj_per_mol": 404.4}
{"bond": "C-H", "radicals_formed": "[CH2]C(=O)OCOC(=O)C(N)F + hydrogen atom ([H])", "enthalpy_of_homolysis_kj_per_mol": 412.4}
{"bond": "C-H", "radicals_formed": "CC(=O)O[CH]OC(=O)C(N)F + hydrogen atom ([H])", "enthalpy_of_homolysis_kj_per_mol": 422.7}
{"bond": "C-H", "radicals_formed": "CC(=O)OCOC(=O)[C](N)F + hydrogen atom ([H])", "enthalpy_of_homolysis_kj_per_mol": 369.4}
{"bond": "N-H", "radicals_formed": "CC(=O)OCOC(=O)C([NH])F + hydrogen atom ([H])", "enthalpy_of_homolysis_kj_per_mol": 449.8}

## C#CCC(=O)C=O

{"bond": "C-C", "radicals_formed": "[C]#C + [CH2]C(=O)C=O", "enthalpy_of_homolysis_kj_per_mol": 482.9}
{"bond": "C-C", "radicals_formed": "C#C[CH2] + O=[C]C=O", "enthalpy_of_homolysis_kj_per_mol": 293.0}
{"bond": "C-C", "radicals_formed": "C#CC[C]=O + formyl radical ([CH]=O)", "enthalpy_of_homolysis_kj_per_mol": 303.5}
{"bond": "C-H", "radicals_formed": "[C]#CCC(=O)C=O + hydrogen atom ([H])", "enthalpy_of_homolysis_kj_per_mol": 560.0}
{"bond": "C-H", "radicals_formed": "C#C[CH]C(=O)C=O + hydrogen atom ([H])", "enthalpy_of_homolysis_kj_per_mol": 348.8}
{"bond": "C-H", "radicals_formed": "C#CCC(=O)[C]=O + hydrogen atom ([H])", "enthalpy_of_homolysis_kj_per_mol": 366.5}

## NC=C(O)C1CC1

{"bond": "C-N", "radicals_formed": "amino radical ([NH2]) + [CH]=C(O)C1CC1", "enthalpy_of_homolysis_kj_per_mol": 430.5}
{"bond": "C-O", "radicals_formed": "NC=[C]C1CC1 + hydroxyl radical ([OH])", "enthalpy_of_homolysis_kj_per_mol": 453.4}
{"bond": "C-C", "radicals_formed": "NC=[C]O + [CH]1CC1", "enthalpy_of_homolysis_kj_per_mol": 473.4}
{"bond": "N-H", "radicals_formed": "[NH]C=C(O)C1CC1 + hydrogen atom ([H])", "enthalpy_of_homolysis_kj_per_mol": 324.1}
{"bond": "C-H", "radicals_formed": "N[C]=C(O)C1CC1 + hydrogen atom ([H])", "enthalpy_of_homolysis_kj_per_mol": 448.5}
{"bond": "O-H", "radicals_formed": "NC=C([O])C1CC1 + hydrogen atom ([H])", "enthalpy_of_homolysis_kj_per_mol": 278.6}
{"bond": "C-H", "radicals_formed": "NC=C(O)[C]1CC1 + hydrogen atom ([H])", "enthalpy_of_homolysis_kj_per_mol": 392.5}
{"bond": "C-H", "radicals_formed": "NC=C(O)C1[CH]C1 + hydrogen atom ([H])", "enthalpy_of_homolysis_kj_per_mol": 458.6}

## COC(=O)C1(Cl)CCC1

{"bond": "C-O", "radicals_formed": "methyl radical ([CH3]) + [O]C(=O)C1(Cl)CCC1", "enthalpy_of_homolysis_kj_per_mol": 367.4}
{"bond": "C-O", "radicals_formed": "methoxy radical (C[O]) + O=[C]C1(Cl)CCC1", "enthalpy_of_homolysis_kj_per_mol": 416.4}
{"bond": "C-C", "radicals_formed": "CO[C]=O + Cl[C]1CCC1", "enthalpy_of_homolysis_kj_per_mol": 369.8}
{"bond": "C-Cl", "radicals_formed": "COC(=O)[C]1CCC1 + chlorine atom ([Cl])", "enthalpy_of_homolysis_kj_per_mol": 321.3}
{"bond": "C-H", "radicals_formed": "[CH2]OC(=O)C1(Cl)CCC1 + hydrogen atom ([H])", "enthalpy_of_homolysis_kj_per_mol": 416.9}
{"bond": "C-H", "radicals_formed": "COC(=O)C1(Cl)[CH]CC1 + hydrogen atom ([H])", "enthalpy_of_homolysis_kj_per_mol": 418.1}
{"bond": "C-H", "radicals_formed": "COC(=O)C1(Cl)C[CH]C1 + hydrogen atom ([H])", "enthalpy_of_homolysis_kj_per_mol": 423.1}

## CC(=O)CC(Br)CP(C)C

{"bond": "C-C", "radicals_formed": "methyl radical ([CH3]) + CP(C)CC(Br)C[C]=O", "enthalpy_of_homolysis_kj_per_mol": 358.8}
{"bond": "C-C", "radicals_formed": "acetyl radical (C[C]=O) + [CH2]C(Br)CP(C)C", "enthalpy_of_homolysis_kj_per_mol": 341.0}
{"bond": "C-C", "radicals_formed": "[CH2]C(C)=O + CP(C)C[CH]Br", "enthalpy_of_homolysis_kj_per_mol": 344.1}
{"bond": "C-Br", "radicals_formed": "CC(=O)C[CH]CP(C)C + bromine atom ([Br])", "enthalpy_of_homolysis_kj_per_mol": 290.4}
{"bond": "C-C", "radicals_formed": "CC(=O)C[CH]Br + [CH2]P(C)C", "enthalpy_of_homolysis_kj_per_mol": 354.0}
{"bond": "C-P", "radicals_formed": "[CH2]C(Br)CC(C)=O + C[P]C", "enthalpy_of_homolysis_kj_per_mol": 298.4}
{"bond": "C-P", "radicals_formed": "C[P]CC(Br)CC(C)=O + methyl radical ([CH3])", "enthalpy_of_homolysis_kj_per_mol": 311.8}
{"bond": "C-H", "radicals_formed": "[CH2]C(=O)CC(Br)CP(C)C + hydrogen atom ([H])", "enthalpy_of_homolysis_kj_per_mol": 403.0}
{"bond": "C-H", "radicals_formed": "CC(=O)[CH]C(Br)CP(C)C + hydrogen atom ([H])", "enthalpy_of_homolysis_kj_per_mol": 387.6}
{"bond": "C-H", "radicals_formed": "CC(=O)C[C](Br)CP(C)C + hydrogen atom ([H])", "enthalpy_of_homolysis_kj_per_mol": 403.7}
{"bond": "C-H", "radicals_formed": "CC(=O)CC(Br)[CH]P(C)C + hydrogen atom ([H])", "enthalpy_of_homolysis_kj_per_mol": 392.2}
{"bond": "C-H", "radicals_formed": "[CH2]P(C)CC(Br)CC(C)=O + hydrogen atom ([H])", "enthalpy_of_homolysis_kj_per_mol": 408.8}

## COC1CCN(C)CC1

{"bond": "C-O", "radicals_formed": "methyl radical ([CH3]) + CN1CCC([O])CC1", "enthalpy_of_homolysis_kj_per_mol": 349.8}
{"bond": "C-O", "radicals_formed": "methoxy radical (C[O]) + CN1CC[CH]CC1", "enthalpy_of_homolysis_kj_per_mol": 362.5}
{"bond": "C-N", "radicals_formed": "COC1CC[N]CC1 + methyl radical ([CH3])", "enthalpy_of_homolysis_kj_per_mol": 337.1}
{"bond": "C-H", "radicals_formed": "[CH2]OC1CCN(C)CC1 + hydrogen atom ([H])", "enthalpy_of_homolysis_kj_per_mol": 399.0}
{"bond": "C-H", "radicals_formed": "CO[C]1CCN(C)CC1 + hydrogen atom ([H])", "enthalpy_of_homolysis_kj_per_mol": 398.1}
{"bond": "C-H", "radicals_formed": "COC1[CH]CN(C)CC1 + hydrogen atom ([H])", "enthalpy_of_homolysis_kj_per_mol": 422.8}
{"bond": "C-H", "radicals_formed": "COC1C[CH]N(C)CC1 + hydrogen atom ([H])", "enthalpy_of_homolysis_kj_per_mol": 385.4}
{"bond": "C-H", "radicals_formed": "[CH2]N1CCC(OC)CC1 + hydrogen atom ([H])", "enthalpy_of_homolysis_kj_per_mol": 388.2}

## CS(=O)C=CC(=O)CC(F)(F)F

{"bond": "C-S", "radicals_formed": "methyl radical ([CH3]) + O=[S]C=CC(=O)CC(F)(F)F", "enthalpy_of_homolysis_kj_per_mol": 211.7}
{"bond": "C-S", "radicals_formed": "C[S]=O + [CH]=CC(=O)CC(F)(F)F", "enthalpy_of_homolysis_kj_per_mol": 266.7}
{"bond": "C-C", "radicals_formed": "[CH]=CS(C)=O + O=[C]CC(F)(F)F", "enthalpy_of_homolysis_kj_per_mol": 398.1}
{"bond": "C-C", "radicals_formed": "CS(=O)C=C[C]=O + [CH2]C(F)(F)F", "enthalpy_of_homolysis_kj_per_mol": 336.9}
{"bond": "C-C", "radicals_formed": "[CH2]C(=O)C=CS(C)=O + F[C](F)F", "enthalpy_of_homolysis_kj_per_mol": 378.4}
{"bond": "C-F", "radicals_formed": "CS(=O)C=CC(=O)C[C](F)F + fluorine atom ([F])", "enthalpy_of_homolysis_kj_per_mol": 531.8}
{"bond": "C-H", "radicals_formed": "[CH2]S(=O)C=CC(=O)CC(F)(F)F + hydrogen atom ([H])", "enthalpy_of_homolysis_kj_per_mol": 428.9}
{"bond": "C-H", "radicals_formed": "CS(=O)[C]=CC(=O)CC(F)(F)F + hydrogen atom ([H])", "enthalpy_of_homolysis_kj_per_mol": 457.5}
{"bond": "C-H", "radicals_formed": "CS(=O)C=[C]C(=O)CC(F)(F)F + hydrogen atom ([H])", "enthalpy_of_homolysis_kj_per_mol": 446.3}
{"bond": "C-H", "radicals_formed": "CS(=O)C=CC(=O)[CH]C(F)(F)F + hydrogen atom ([H])", "enthalpy_of_homolysis_kj_per_mol": 408.5}